Computed positions (Å), relaxed molecules. Atoms in no particular order

Positions:
C1 -3.160 -0.467 -0.794
O2 2.148 -2.019 1.959
H3 3.449 0.184 -1.247
C4 -1.501 0.949 0.918
C5 -1.980 0.093 -1.268
C6 -3.513 -0.322 0.544
H7 -4.432 -0.754 0.914
H8 -2.951 0.514 2.438
C9 -2.680 0.390 1.399
O10 2.841 -2.219 -0.265
H11 1.754 -1.425 2.598
H12 2.878 1.796 -0.603
C13 0.168 1.363 -0.928
H14 2.996 -3.117 0.036
H15 -0.862 1.512 1.586
B16 2.325 -1.439 0.730
H17 -3.805 -1.014 -1.468
C18 -1.134 0.807 -0.420
C19 1.963 0.031 0.406
H20 -1.712 -0.021 -2.311
H21 1.653 0.677 1.220
H22 0.475 2.210 -0.310
C23 2.681 0.741 -0.734
C24 1.267 0.327 -0.914
H25 1.095 -0.536 -1.545
H26 0.036 1.738 -1.946

Bonds of each atom but hydrogen, with their lengths:
C1: C5 1.389, C6 1.391, H17 1.081
O2: H11 0.957, B16 1.370
C4: C9 1.391, H15 1.082, C18 1.395
C5: C1 1.389, C18 1.394, H20 1.083
C6: C1 1.391, H7 1.081, C9 1.390
C9: C4 1.391, C6 1.390, H8 1.081
O10: H14 0.960, B16 1.366
C13: C18 1.504, H22 1.093, C24 1.510, H26 1.093
B16: O2 1.370, O10 1.366, C19 1.548
C18: C4 1.395, C5 1.394, C13 1.504
C19: B16 1.548, H21 1.084, C23 1.523, C24 1.521
C23: H3 1.079, H12 1.081, C19 1.523, C24 1.484
C24: C13 1.510, C19 1.521, C23 1.484, H25 1.083

Aromatic bonds: C1:C5, C1:C6, C4:C9, C4:C18, C5:C18, C6:C9

SMILES: OB(O)[C@H]1C[C@@H]1Cc1ccccc1

Atoms in the order of the SMILES: O2, B16, O10, C19, C23, C24, C13, C18, C5, C1, C6, C9, C4


Positions:
O1 1.252 2.332 -0.358
H2 1.391 0.608 2.404
Br3 0.883 -2.190 1.882
H4 2.519 -0.811 0.660
H5 -0.006 0.771 1.326
H6 -1.001 -1.951 -0.419
C7 -1.451 -0.020 -0.829
H8 -3.119 -1.405 -0.677
H9 -3.368 0.010 -1.720
C10 0.834 -0.936 -0.662
H11 0.381 1.926 -0.560
C12 1.071 0.614 1.366
C13 1.437 -0.714 0.718
O14 -1.063 1.132 -1.006
C15 -2.919 -0.344 -0.795
H16 1.250 -1.843 -1.095
C17 1.841 1.736 0.677
H18 1.102 -0.100 -1.308
N19 -0.608 -1.058 -0.659
H20 -3.373 0.206 0.026
O21 2.949 2.039 1.032

Bonds of each atom but hydrogen, with their lengths:
O1: H11 0.982, C17 1.332
Br3: C13 1.960
C7: O14 1.228, C15 1.504, N19 1.348
C10: C13 1.522, H16 1.088, H18 1.090, N19 1.447
C12: H2 1.086, H5 1.089, C13 1.522, C17 1.525
C13: Br3 1.960, H4 1.088, C10 1.522, C12 1.522
O14: C7 1.228
C15: C7 1.504, H8 1.086, H9 1.087, H20 1.088
C17: O1 1.332, C12 1.525, O21 1.202
N19: H6 1.005, C7 1.348, C10 1.447
O21: C17 1.202

Double bonds: C7=O14, C17=O21

SMILES: CC(=O)NC[C@H](Br)CC(=O)O

Atoms in the order of the SMILES: C15, C7, O14, N19, C10, C13, Br3, C12, C17, O21, O1


Positions:
O1 -2.780 0.896 -0.547
C2 1.688 0.768 -0.344
C3 -0.420 0.229 0.889
H4 1.262 1.849 -2.101
C5 -1.691 2.933 2.827
H6 -2.326 3.104 3.685
C7 0.727 -3.465 -1.291
H8 2.636 -2.252 -1.513
H9 0.333 -3.976 -2.166
H10 -2.743 1.235 2.158
C11 1.949 1.676 -1.284
N12 -1.873 1.704 -0.428
H13 -0.869 3.617 2.669
H14 1.233 -1.657 -2.420
C15 1.551 -2.179 -1.516
O16 -1.585 2.565 -1.243
H17 -0.666 -3.090 0.460
H18 -1.226 -0.503 0.970
H19 1.273 -4.181 -0.678
H20 -1.074 -2.241 -1.044
H21 -0.276 2.387 0.698
H22 2.393 0.625 0.470
C23 -1.035 1.620 0.829
C24 0.469 -0.103 -0.312
C25 -0.256 -2.635 -0.438
H26 1.446 -1.778 0.623
H27 -0.103 0.064 -1.232
C28 -1.915 1.915 2.001
C29 0.857 -1.572 -0.277
H30 2.850 2.272 -1.254
H31 0.167 0.177 1.809

Bonds of each atom but hydrogen, with their lengths:
O1: N12 1.221
C2: C11 1.333, H22 1.086, C24 1.499
C3: H18 1.092, C23 1.522, C24 1.531, H31 1.093
C5: H6 1.081, H13 1.081, C28 1.330
C7: H9 1.087, C15 1.544, H19 1.089, C25 1.544
C11: C2 1.333, H4 1.081, H30 1.081
N12: O1 1.221, O16 1.220, C23 1.513
C15: C7 1.544, H8 1.087, H14 1.091, C29 1.544
O16: N12 1.220
C23: C3 1.522, N12 1.513, H21 1.087, C28 1.495
C24: C2 1.499, C3 1.531, H27 1.096, C29 1.520
C25: C7 1.544, H17 1.087, H20 1.092, C29 1.547
C28: C5 1.330, H10 1.083, C23 1.495
C29: C15 1.544, C24 1.520, C25 1.547, H26 1.095

Double bonds: C2=C11, C5=C28, N12=O16

SMILES: C=C[C@@H](C[C@@H](C=C)C1CCC1)[N+](=O)[O-]

Atoms in the order of the SMILES: C5, C28, C23, C3, C24, C2, C11, C29, C25, C7, C15, N12, O16, O1